## Computed conformers (isolated molecules, atoms numbered as in the SMILES, hydrogens last, from a machine-learned potential, ±0.4 kJ/mol)

### CS(=O)(=O)Cc1cccc(C=[N+]=[N-])c1

| conformer | shape | energy above the lowest (kJ/mol) |
| --- | --- | --- |
| 1 | C1-S2-C5-C6 -54°; S2-C5-C6-C7 110°; C9-C10-C11-N12 0° | 0.00 |
| 2 | C1-S2-C5-C6 -55°; S2-C5-C6-C7 108°; C9-C10-C11-N12 180° | 1.31 |
| 3 | C1-S2-C5-C6 180°; S2-C5-C6-C7 92°; C9-C10-C11-N12 1° | 6.80 |
| 4 | C1-S2-C5-C6 180°; S2-C5-C6-C7 91°; C9-C10-C11-N12 -179° | 6.95 |

### CS(=O)(=O)Cc1cccc(CC#N)c1

| conformer | shape | energy above the lowest (kJ/mol) |
| --- | --- | --- |
| 1 | C1-S2-C5-C6 -60°; S2-C5-C6-C7 -75°; C9-C10-C11-C12 153° | 0.00 |
| 2 | C1-S2-C5-C6 57°; S2-C5-C6-C7 -108°; C9-C10-C11-C12 3° | 0.06 |
| 3 | C1-S2-C5-C6 -56°; S2-C5-C6-C7 -69°; C9-C10-C11-C12 -100° | 5.01 |
| 4 | C1-S2-C5-C6 -180°; S2-C5-C6-C7 94°; C9-C10-C11-C12 98° | 6.70 |

### CS(=O)(=O)Cc1cccc(CF)c1

| conformer | shape | energy above the lowest (kJ/mol) |
| --- | --- | --- |
| 1 | C1-S2-C5-C6 55°; S2-C5-C6-C7 -110°; C9-C10-C11-F12 -1° | 0.00 |
| 2 | C1-S2-C5-C6 56°; S2-C5-C6-C7 71°; C9-C10-C11-F12 -166° | 0.15 |
| 3 | C1-S2-C5-C6 -180°; S2-C5-C6-C7 93°; C9-C10-C11-F12 116° | 5.23 |

### CS(=O)(=O)Oc1cccc(C[N+](=O)[O-])c1

| conformer | shape | energy above the lowest (kJ/mol) |
| --- | --- | --- |
| 1 | C1-S2-O5-C6 72°; S2-O5-C6-C7 76°; C9-C10-C11-N12 -98°; C10-C11-N12-O13 106° | 0.00 |
| 2 | C1-S2-O5-C6 -179°; S2-O5-C6-C7 92°; C9-C10-C11-N12 95°; C10-C11-N12-O13 82° | 2.85 |
| 3 | C1-S2-O5-C6 -179°; S2-O5-C6-C7 98°; C9-C10-C11-N12 86°; C10-C11-N12-O13 88° | 2.90 |
| 4 | C1-S2-O5-C6 -73°; S2-O5-C6-C7 112°; C9-C10-C11-N12 82°; C10-C11-N12-O13 88° | 3.31 |
| 5 | C1-S2-O5-C6 59°; S2-O5-C6-C7 -134°; C9-C10-C11-N12 81°; C10-C11-N12-O13 84° | 4.80 |

### CS(=O)(=O)c1cccc(CB(O)O)c1

| conformer | shape | energy above the lowest (kJ/mol) |
| --- | --- | --- |
| 1 | C1-S2-C5-C6 92°; C8-C9-C10-B11 98°; C9-C10-B11-O12 15°; C10-B11-O12-H23 -1°; C10-B11-O13-H24 -178° | 0.00 |
| 2 | C1-S2-C5-C6 90°; C8-C9-C10-B11 -91°; C9-C10-B11-O12 -177°; C10-B11-O12-H23 -180°; C10-B11-O13-H24 0° | 1.71 |
| 3 | C1-S2-C5-C6 91°; C8-C9-C10-B11 -94°; C9-C10-B11-O12 -179°; C10-B11-O12-H23 1°; C10-B11-O13-H24 180° | 7.37 |

### CS(=O)(=O)c1cccc(CC(N)=O)c1

| conformer | shape | energy above the lowest (kJ/mol) |
| --- | --- | --- |
| 1 | C1-S2-C5-C6 -90°; C8-C9-C10-C11 -86°; C9-C10-C11-N12 -20°; C10-C11-N12-H23 -178° | 0.00 |
| 2 | C1-S2-C5-C6 91°; C8-C9-C10-C11 62°; C9-C10-C11-N12 89°; C10-C11-N12-H23 -10° | 0.60 |
| 3 | C1-S2-C5-C6 89°; C8-C9-C10-C11 64°; C9-C10-C11-N12 69°; C10-C11-N12-H23 -171° | 0.95 |
| 4 | C1-S2-C5-C6 -98°; C8-C9-C10-C11 109°; C9-C10-C11-N12 -148°; C10-C11-N12-H23 1° | 1.99 |